Bonds broken and formed, computed (isolated molecules, 298.15 K, bond dissociation enthalpies in kcal/mol, from a machine-learned potential, ±0.5 kcal/mol):

O=[N+]([O-])N1CCC(O)C1 + Cl -> O=[N+]([O-])N1CCC(O)(Cl)C1 + [H][H]
Broken: C-H in O=[N+]([O-])N1CCC(O)C1 95.8, Cl-H in Cl 103.0
Formed: C-Cl in O=[N+]([O-])N1CCC(O)(Cl)C1 83.3, H-H in [H][H] 104.1
ΔH = 198.8 - 187.4 = 11.4 kcal/mol